# Calculated heats of reaction (gas phase, 298.15 K, ±0.6 kcal/mol)

reaction: type, reaction enthalpy (kcal/mol)
CC(=O)CC=NCCl + C#N → CC(O)(C#N)CC=NCCl: addition of hydrogen cyanide to the carbonyl group, -13.9
CC(=O)CC=NCCl + [H][H] → CC(O)CC=NCCl: hydrogenation of the C=O bond, -17.3
CC(=O)CC=NCCl + C → CC(C)=O + CC=NCCl: exchange of groups with methane, 1.2
CC(=O)CC=NCCl + ClCl → O=C(CCl)CC=NCCl + Cl: chlorination of a saturated carbon, -24.9
CC(=O)CC=NCF + [H][H] → CC(=O)CCNCF: hydrogenation of the C=N bond, -26.4
CC(=O)CC=NCF + ClCl → O=C(CCl)CC=NCF + Cl: chlorination of a saturated carbon, -25.5
CC(=O)CC=NCF + O → CC(O)(O)CC=NCF: hydration of the carbonyl group, -7.9
CC(=O)CC=NCF + C → CC(C)=O + CC=NCF: exchange of groups with methane, 0.9
CC(=O)CC=NCN + O → CC(O)(O)CC=NCN: hydration of the carbonyl group, -8.3
CC(=O)CC=NCN + [H][H] → CC(O)CC=NCN: hydrogenation of the C=O bond, -17.5
CC(=O)CC=NCN + C → CC + NCN=CCC=O: exchange of groups with methane, 10.5
CC(=O)CC=NCN + NO → CC(CC=NCN)=NO + O: oxime formation, -11.1
CC(=O)CC=NCO + [H][H] → CC(=O)CCNCO: hydrogenation of the C=N bond, -24.6
CC(=O)CC=NCO + CO → COC(C)(O)CC=NCO: addition of methanol to the carbonyl group, -10.6
CC(=O)CC=NCO + [H][H] → CC(O)CC=NCO: hydrogenation of the C=O bond, -15.6
CC(=O)CC=NCO → CC(=O)CC=NC=O + [H][H]: loss of hydrogen from the alcohol, 12.9